Calculated conformers (isolated molecules, atoms numbered as in the SMILES, hydrogens last, ±0.1 kcal/mol)

N#CC/C=C/C=C\C=C\F

| conformer | shape | energy above the lowest (kcal/mol) |
| --- | --- | --- |
| 1 | C2-C3-C4-C5 0°; C4-C5-C6-C7 -180°; C6-C7-C8-C9 -180° | 0.00 |
| 2 | C2-C3-C4-C5 122°; C4-C5-C6-C7 180°; C6-C7-C8-C9 -180° | 0.91 |
| 3 | C2-C3-C4-C5 -4°; C4-C5-C6-C7 -175°; C6-C7-C8-C9 42° | 3.10 |
| 4 | C2-C3-C4-C5 1°; C4-C5-C6-C7 43°; C6-C7-C8-C9 -175° | 3.15 |
| 5 | C2-C3-C4-C5 -125°; C4-C5-C6-C7 -174°; C6-C7-C8-C9 45° | 3.76 |

C[C@@]1(NC(=O)c2ccco2)CC[C@@H]2NC[C@@H](NN)[C@@H]2[C@@H](Cl)C1

| conformer | shape | energy above the lowest (kcal/mol) |
| --- | --- | --- |
| 1 | C1-C2-N3-C4 -57°; C2-N3-C4-O5 -1°; N3-C4-C6-C7 180°; C15-C16-N17-N18 -178°; C16-N17-N18-H40 -27° | 0.00 |
| 2 | C1-C2-N3-C4 64°; C2-N3-C4-O5 1°; N3-C4-C6-C7 180°; C15-C16-N17-N18 -177°; C16-N17-N18-H40 -27° | 0.58 |
| 3 | C1-C2-N3-C4 65°; C2-N3-C4-O5 0°; N3-C4-C6-C7 -180°; C15-C16-N17-N18 58°; C16-N17-N18-H40 150° | 2.31 |
| 4 | C1-C2-N3-C4 65°; C2-N3-C4-O5 3°; N3-C4-C6-C7 -14°; C15-C16-N17-N18 -69°; C16-N17-N18-H40 -33° | 3.02 |

C[C@@]1(NC(=O)c2ccco2)CC[C@@H]2NC[C@@H](NN)[C@@H]2[C@H](Cl)C1

| conformer | shape | energy above the lowest (kcal/mol) |
| --- | --- | --- |
| 1 | C1-C2-N3-C4 62°; C2-N3-C4-O5 -1°; N3-C4-C6-C7 179°; C15-C16-N17-N18 -71°; C16-N17-N18-H40 -33° | 0.00 |
| 2 | C1-C2-N3-C4 59°; C2-N3-C4-O5 -2°; N3-C4-C6-C7 -178°; C15-C16-N17-N18 -152°; C16-N17-N18-H40 149° | 2.41 |
| 3 | C1-C2-N3-C4 58°; C2-N3-C4-O5 3°; N3-C4-C6-C7 -178°; C15-C16-N17-N18 59°; C16-N17-N18-H40 86° | 5.41 |
| 4 | C1-C2-N3-C4 175°; C2-N3-C4-O5 -2°; N3-C4-C6-C7 180°; C15-C16-N17-N18 -72°; C16-N17-N18-H40 -30° | 5.54 |
| 5 | C1-C2-N3-C4 62°; C2-N3-C4-O5 -9°; N3-C4-C6-C7 178°; C15-C16-N17-N18 56°; C16-N17-N18-H40 87° | 6.02 |

C[C@@]1(NC(=O)c2ccco2)CC[C@@H]2NC[C@H](NN)[C@@H]2[C@@H](Cl)C1

| conformer | shape | energy above the lowest (kcal/mol) |
| --- | --- | --- |
| 1 | C1-C2-N3-C4 61°; C2-N3-C4-O5 3°; N3-C4-C6-C7 -178°; C15-C16-N17-N18 61°; C16-N17-N18-H40 84° | 0.00 |
| 2 | C1-C2-N3-C4 65°; C2-N3-C4-O5 -4°; N3-C4-C6-C7 177°; C15-C16-N17-N18 -47°; C16-N17-N18-H40 90° | 1.79 |
| 3 | C1-C2-N3-C4 -70°; C2-N3-C4-O5 13°; N3-C4-C6-C7 18°; C15-C16-N17-N18 155°; C16-N17-N18-H40 -82° | 3.51 |
| 4 | C1-C2-N3-C4 61°; C2-N3-C4-O5 7°; N3-C4-C6-C7 -179°; C15-C16-N17-N18 155°; C16-N17-N18-H40 -156° | 3.52 |
| 5 | C1-C2-N3-C4 65°; C2-N3-C4-O5 4°; N3-C4-C6-C7 -180°; C15-C16-N17-N18 179°; C16-N17-N18-H40 40° | 4.20 |

NCCOC(=O)c1cccc(CN)c1

| conformer | shape | energy above the lowest (kcal/mol) |
| --- | --- | --- |
| 1 | H15-N1-C2-C3 55°; N1-C2-C3-O4 -62°; C2-C3-O4-C5 -180°; C3-O4-C5-O6 0°; O4-C5-C7-C8 -178° | 0.00 |
| 2 | H15-N1-C2-C3 -63°; N1-C2-C3-O4 62°; C2-C3-O4-C5 85°; C3-O4-C5-O6 0°; O4-C5-C7-C8 -4° | 0.19 |
| 3 | H15-N1-C2-C3 -55°; N1-C2-C3-O4 63°; C2-C3-O4-C5 -177°; C3-O4-C5-O6 0°; O4-C5-C7-C8 -178° | 0.23 |
| 4 | H15-N1-C2-C3 -58°; N1-C2-C3-O4 59°; C2-C3-O4-C5 85°; C3-O4-C5-O6 1°; O4-C5-C7-C8 0° | 0.70 |
| 5 | H15-N1-C2-C3 59°; N1-C2-C3-O4 179°; C2-C3-O4-C5 177°; C3-O4-C5-O6 -1°; O4-C5-C7-C8 178° | 1.07 |

C[Si](C)(C)[C@@H]1NCC[C@@]1(Cl)S(=O)(=O)NCCO

| conformer | shape | energy above the lowest (kcal/mol) |
| --- | --- | --- |
| 1 | C1-Si2-C5-N6 -179°; C8-C9-S11-O12 177°; C9-S11-N14-C15 -105°; S11-N14-C15-C16 -88°; N14-C15-C16-O17 -59° | 0.00 |
| 2 | C1-Si2-C5-N6 -41°; C8-C9-S11-O12 -56°; C9-S11-N14-C15 104°; S11-N14-C15-C16 90°; N14-C15-C16-O17 58° | 0.55 |
| 3 | C1-Si2-C5-N6 64°; C8-C9-S11-O12 -51°; C9-S11-N14-C15 100°; S11-N14-C15-C16 -143°; N14-C15-C16-O17 -60° | 0.71 |
| 4 | C1-Si2-C5-N6 -169°; C8-C9-S11-O12 62°; C9-S11-N14-C15 109°; S11-N14-C15-C16 88°; N14-C15-C16-O17 59° | 0.74 |
| 5 | C1-Si2-C5-N6 -31°; C8-C9-S11-O12 56°; C9-S11-N14-C15 -99°; S11-N14-C15-C16 -88°; N14-C15-C16-O17 76°; hydrogen bond O17-H···O13 1.98 Å | 0.90 |